Calculated deprotonation enthalpies (isolated molecules, 298.15 K, from a machine-learned potential, ±0.4 kcal/mol)

**Oc1cnco1**

| ion formed | atom | deprotonation enthalpy (kcal/mol) |
| --- | --- | --- |
| [O-]c1cnco1 | O | 333.3 |

**ONc1[nH]nnc1Cl**

| ion formed | atom | deprotonation enthalpy (kcal/mol) |
| --- | --- | --- |
| ONc1[n-]nnc1Cl | N | 328.6 |
| O[N-]c1[nH]nnc1Cl | N | 340.8 |
| [O-]Nc1[nH]nnc1Cl | O | 344.4 |